## Enthalpies of isomers (calculated, gas phase, 298.15 K)

### C9H11F3 (±0.5 kcal/mol)

isomer	relative enthalpy (kcal/mol)
C#C[C@@H]1CCC[C@@H](C(F)(F)F)C1	0.0
C#C[C@@H]1CCCC[C@@H]1C(F)(F)F	2.4

### C13H15NO3 (±0.7 kcal/mol)

isomer	relative enthalpy (kcal/mol)
O=C(O)N1CC[C@@H](Cc2ccccc2)CC1=O	0.0
CC[C@@H]1C(=O)NC(=O)[C@H]1c1ccc(OC)cc1	18.3
COC[C@@H]1C(=O)NC(=O)[C@H]1c1ccc(C)cc1	19.9
COC(=O)[C@@H]1CCN(c2ccccc2)C(=O)C1	22.5
COc1ccc([C@@H]2C(=O)N[C@@H]2CC(C)=O)cc1	47.1

### C10H10O (±0.2 kcal/mol)

isomer	relative enthalpy (kcal/mol)
O=CC/C=C/c1ccccc1	0.0
O=CC/C=C\c1ccccc1	1.4

### C4H6BrNO (±0.17 kcal/mol)

isomer	relative enthalpy (kcal/mol)
O=CC/N=C/CBr	0.0
O=CC/N=C\CBr	2.8

### C13H12O4 (±0.7 kcal/mol)

isomer	relative enthalpy (kcal/mol)
O=C(Cc1ccco1)[C@@H](O)Oc1ccccc1	0.0
O=C(COc1ccccc1)[C@@H](O)c1ccco1	9.0
C#CCC(=O)OC(=O)Cc1ccc(OC)cc1	18.7

### C15H22N4 (±0.3 kcal/mol)

isomer	relative enthalpy (kcal/mol)
c1ncc2c(n1)C[C@@H](C[C@@H]1CCC[C@@H]3CNC[C@@H]31)N2	0.0
c1ncc2c(n1)C[C@@H](C[C@@H]1CCC[C@H]3CNC[C@H]31)N2	0.3
c1ncc2c(n1)C[C@@H](C[C@@H]1CCC[C@H]3CNC[C@@H]31)N2	2.8
c1ncc2c(n1)C[C@@H](C[C@@H]1CCC[C@@H]3CNC[C@H]31)N2	5.2